Calculated isomers (gas phase, 298.15 K, ±0.2 kcal/mol)

C10H20N2O:

isomer: ΔH relative to the lowest isomer listed (kcal/mol)
- OC[C@@H]1CN[C@@H]2CCCNC[C@H]2C1: 1.6
- OC[C@@H]1CN[C@H]2CCCNC[C@H]2C1: 1.7
- OC[C@@H]1CN[C@@H]2CCCNC[C@@H]2C1: 1.6
- OC[C@@H]1CN[C@H]2CCCNC[C@@H]2C1: 0.0

C8H7NO2S2:

- O=C1NC(=O)[C@@H](c2cccs2)[C@H]1S: 0.3
- O=C1NC(=O)[C@@H](c2cccs2)[C@@H]1S: 0.0